**Electron affinities of radicals (computed, isolated molecules, 298.15 K, machine-learned potential, ±0.5 kcal/mol)**

| radical | anion | electron affinity (kcal/mol) |
| --- | --- | --- |
| [NH]C(=O)C1CCCO1 | [NH-]C(=O)C1CCCO1 | 68.9 |
| NC(=O)[C]1CCCO1 | NC(=O)[C-]1CCCO1 | 19.9 |
| [O]C(=O)CC1CCCO1 | O=C([O-])CC1CCCO1 | 81.1 |
| O=C(O)[CH]C1CCCO1 | O=C(O)[CH-]C1CCCO1 | 46.0 |
| O=C[C]1CCCO1 | O=C[C-]1CCCO1 | 25.4 |
| [O]C1CCCO1 | [O-]C1CCCO1 | 52.1 |
| [S]C1CCCO1 | [S-]C1CCCO1 | 51.6 |